# Reaction enthalpies from bond strengths (computed, gas phase, 298.15 K, bond dissociation enthalpies in kJ/mol, ±2 kJ/mol)

FCC#CCCl + methane, C → chloromethane, CCl + CC#CCF
Broken: Cl-C in FCC#CCCl 290.4, C-H in methane, C 438.0
Formed: Cl-C in chloromethane, CCl 349.7, C-H in CC#CCF 382.6
ΔH = 728.4 - 732.3 = -3.9 kJ/mol

COCCCO + bromine, BrBr → hydrogen bromide, Br + OCCCOCBr
Broken: H-C in COCCCO 405.4, Br-Br in bromine, BrBr 192.5
Formed: H-Br in hydrogen bromide, Br 364.7, C-Br in OCCCOCBr 289.9
ΔH = 597.9 - 654.6 = -56.7 kJ/mol

CC(C)(C)C#[N+][O-] + bromine, BrBr → CC(C)(C)Br + [O-][N+]#CBr
Broken: C-C in CC(C)(C)C#[N+][O-] 392.9, Br-Br in bromine, BrBr 192.5
Formed: C-Br in CC(C)(C)Br 297.3, C-Br in [O-][N+]#CBr 261.3
ΔH = 585.4 - 558.6 = 26.8 kJ/mol

C#Cc1ncccc1O + methane, C → C#Cc1ncccc1C + water, O
Broken: C-O in C#Cc1ncccc1O 480.6, C-H in methane, C 438.0
Formed: C-C in C#Cc1ncccc1C 441.1, O-H in water, O 496.4
ΔH = 918.6 - 937.5 = -18.9 kJ/mol

COc1cnco1 + chloromethane, CCl → methane, C + COc1ocnc1Cl
Broken: H-C in COc1cnco1 502.0, C-Cl in chloromethane, CCl 349.7
Formed: H-C in methane, C 438.0, C-Cl in COc1ocnc1Cl 413.8
ΔH = 851.7 - 851.8 = -0.1 kJ/mol